## Computed geometry (isolated molecules, Å, at the energy minimum)

### COC/C=C/O[Si](C)(C)C, C7H16O2Si

26
C7H16O2Si
C 2.55 -0.92 -2.50
O 1.33 -0.85 -3.20
C 0.28 -1.53 -2.53
C -0.15 -0.85 -1.27
C -0.01 -1.43 -0.08
O -0.35 -0.92 1.13
Si -0.78 0.64 1.52
C 0.55 1.82 0.98
C -2.42 1.09 0.76
C -0.91 0.60 3.37
H 2.86 -1.96 -2.36
H 2.49 -0.44 -1.52
H 3.29 -0.41 -3.11
H -0.53 -1.57 -3.25
H 0.59 -2.56 -2.30
H -0.56 0.15 -1.37
H 0.40 -2.43 0.00
H 0.31 2.84 1.28
H 1.51 1.55 1.43
H 0.69 1.82 -0.11
H -3.18 0.36 1.02
H -2.75 2.06 1.15
H -2.38 1.17 -0.32
H -1.19 1.58 3.77
H 0.04 0.31 3.82
H -1.67 -0.12 3.69

Rotational constants (GHz): 2.132, 0.506, 0.492

### CP(C)/C=C/O[Si](C)(C)C, C7H17OPSi

27
C7H17OPSi
C 1.19 -2.54 -2.42
P -0.45 -2.54 -1.58
C -1.43 -1.73 -2.90
C -0.21 -1.14 -0.47
C -0.53 -1.26 0.82
O -0.43 -0.32 1.78
Si 0.06 1.27 1.66
C 1.83 1.36 1.10
C -0.12 1.92 3.39
C -1.07 2.20 0.50
H 1.96 -2.88 -1.73
H 1.45 -1.55 -2.80
H 1.16 -3.24 -3.26
H -0.97 -0.79 -3.23
H -2.43 -1.52 -2.53
H -1.52 -2.40 -3.76
H 0.18 -0.20 -0.86
H -0.91 -2.19 1.21
H 2.47 0.78 1.76
H 1.97 0.99 0.09
H 2.18 2.40 1.13
H -1.14 1.82 3.74
H 0.16 2.97 3.44
H 0.53 1.37 4.08
H -1.01 1.83 -0.52
H -0.80 3.26 0.49
H -2.10 2.12 0.83

Rotational constants (GHz): 1.889, 0.415, 0.407

### CP(C)/C=C\O[Si](C)(C)C, C7H17OPSi

27
C7H17OPSi
C 1.80 -0.40 -2.22
P 2.62 -0.57 -0.59
C 3.75 -1.97 -0.97
C 1.36 -1.49 0.33
C 0.15 -1.00 0.63
O -0.25 0.22 0.18
Si -1.61 1.01 0.71
C -1.47 1.34 2.53
C -3.11 -0.04 0.36
C -1.64 2.58 -0.27
H 0.96 0.29 -2.13
H 1.43 -1.36 -2.59
H 2.51 0.01 -2.94
H 3.22 -2.80 -1.44
H 4.53 -1.62 -1.65
H 4.23 -2.31 -0.06
H 1.61 -2.47 0.73
H -0.57 -1.56 1.21
H -0.57 1.91 2.75
H -2.33 1.90 2.90
H -1.41 0.41 3.10
H -3.07 -0.99 0.90
H -3.19 -0.26 -0.70
H -4.02 0.47 0.68
H -0.74 3.17 -0.09
H -1.70 2.37 -1.34
H -2.51 3.19 -0.01

Rotational constants (GHz): 1.912, 0.436, 0.414

### CS/C=C/O[Si](C)(C)C, C6H14OSSi

23
C6H14OSSi
C -0.53 -4.60 0.38
S -1.48 -3.37 -0.53
C -0.24 -2.16 -0.81
C -0.37 -0.93 -0.31
O 0.52 0.05 -0.58
Si 0.34 1.63 -0.08
C -1.21 2.34 -0.83
C 1.86 2.49 -0.69
C 0.23 1.67 1.78
H -0.19 -4.20 1.33
H 0.33 -4.93 -0.21
H -1.19 -5.44 0.56
H 0.60 -2.41 -1.45
H -1.21 -0.68 0.34
H -1.35 3.38 -0.53
H -2.09 1.78 -0.51
H -1.16 2.31 -1.92
H 1.92 2.43 -1.78
H 2.76 2.04 -0.27
H 1.84 3.55 -0.42
H 1.12 1.23 2.23
H -0.64 1.13 2.14
H 0.15 2.70 2.14

Rotational constants (GHz): 2.541, 0.427, 0.422